Computed conformers (gas phase, atoms numbered as in the SMILES, hydrogens last, ±0.004 eV)

**CO[C@@H](Cl)[C@](C)(/C=N/O)c1ncns1**

conformer: shape, ΔE (eV)
1: C1-O2-C3-Cl4 72°; O2-C3-C5-C6 -57°; C3-C5-C7-N8 130°; C7-N8-O9-H23 179°; C3-C5-C10-N11 55°, 0.000
2: C1-O2-C3-Cl4 70°; O2-C3-C5-C6 63°; C3-C5-C7-N8 141°; C7-N8-O9-H23 179°; C3-C5-C10-N11 -48°, 0.007
3: C1-O2-C3-Cl4 67°; O2-C3-C5-C6 177°; C3-C5-C7-N8 109°; C7-N8-O9-H23 -178°; C3-C5-C10-N11 -144°, 0.039

**CO[C@@H](Cl)[C@](C)(/C=N\O)c1ncns1**

1: C1-O2-C3-Cl4 73°; O2-C3-C5-C6 -58°; C3-C5-C7-N8 -64°; C7-N8-O9-H23 -177°; C3-C5-C10-N11 159°, 0.000
2: C1-O2-C3-Cl4 73°; O2-C3-C5-C6 -59°; C3-C5-C7-N8 -170°; C7-N8-O9-H23 178°; C3-C5-C10-N11 62°, 0.013
3: C1-O2-C3-Cl4 70°; O2-C3-C5-C6 61°; C3-C5-C7-N8 177°; C7-N8-O9-H23 178°; C3-C5-C10-N11 -64°, 0.021
4: C1-O2-C3-Cl4 73°; O2-C3-C5-C6 -54°; C3-C5-C7-N8 -49°; C7-N8-O9-H23 -178°; C3-C5-C10-N11 -121°, 0.069
5: C1-O2-C3-Cl4 80°; O2-C3-C5-C6 -46°; C3-C5-C7-N8 -68°; C7-N8-O9-H23 -178°; C3-C5-C10-N11 -4°, 0.083

**CO[C@@H](Cl)[C@](c1nnc[nH]1)(c1nc(N)ns1)C(F)F**

1: C1-O2-C3-Cl4 71°; O2-C3-C5-C6 -59°; C3-C5-C6-N7 86°; C3-C5-C11-N12 107°; N12-C13-N14-H26 163°; hydrogen bond N10-H···N12 2.14 Å, 0.000
2: C1-O2-C3-Cl4 70°; O2-C3-C5-C6 -61°; C3-C5-C6-N7 83°; C3-C5-C11-N12 101°; N12-C13-N14-H26 -28°; hydrogen bond N10-H···N12 2.09 Å, 0.004
3: C1-O2-C3-Cl4 80°; O2-C3-C5-C6 70°; C3-C5-C6-N7 18°; C3-C5-C11-N12 -171°; N12-C13-N14-H26 28°, 0.006
4: C1-O2-C3-Cl4 77°; O2-C3-C5-C6 69°; C3-C5-C6-N7 44°; C3-C5-C11-N12 145°; N12-C13-N14-H26 164°; hydrogen bond N10-H···N12 2.03 Å, 0.042

**CO[C@@H](Cl)CO[C@@]1(OC)N[C@@H](C(C)C)[C@H](C)[C@@H]1F**

1: C1-O2-C3-Cl4 69°; O2-C3-C5-O6 172°; C3-C5-O6-C7 157°; C5-O6-C7-O8 54°; O6-C7-O8-C9 65°, 0.000
2: C1-O2-C3-Cl4 75°; O2-C3-C5-O6 68°; C3-C5-O6-C7 100°; C5-O6-C7-O8 -168°; O6-C7-O8-C9 -50°, 0.004
3: C1-O2-C3-Cl4 -63°; O2-C3-C5-O6 70°; C3-C5-O6-C7 -91°; C5-O6-C7-O8 -37°; O6-C7-O8-C9 171°; hydrogen bond N10-H···O2 2.09 Å, 0.063
4: C1-O2-C3-Cl4 68°; O2-C3-C5-O6 174°; C3-C5-O6-C7 -100°; C5-O6-C7-O8 175°; O6-C7-O8-C9 -45°, 0.066
5: C1-O2-C3-Cl4 72°; O2-C3-C5-O6 179°; C3-C5-O6-C7 -63°; C5-O6-C7-O8 -32°; O6-C7-O8-C9 156°, 0.069